Enthalpies of homolysis (computed, isolated molecules, 298.15 K, from a machine-learned potential, ±1.9 kJ/mol):

Cc1nc(C(C)C)co1:

| bond | radicals formed | enthalpy of homolysis (kJ/mol) |
| --- | --- | --- |
| C-H | Cc1nc(C(C)C)[c]o1 + [H] | 506.9 |
| C-C | [CH3] + CC(C)c1co[c]n1 | 472.6 |
| C-C | Cc1n[c]co1 + C[CH]C | 457.4 |
| C-H | [CH2]C(C)c1coc(C)n1 + [H] | 429.3 |
| C-H | [CH2]c1nc(C(C)C)co1 + [H] | 377.3 |
| C-H | C[C](C)c1coc(C)n1 + [H] | 360.5 |
| C-C | C[CH]c1coc(C)n1 + [CH3] | 325.1 |

Cc1nc(C=O)co1:

| bond | radicals formed | enthalpy of homolysis (kJ/mol) |
| --- | --- | --- |
| C-H | Cc1nc(C=O)[c]o1 + [H] | 510.8 |
| C-C | [CH3] + O=Cc1co[c]n1 | 480.1 |
| C-C | Cc1n[c]co1 + [CH]=O | 437.9 |
| C-H | Cc1nc([C]=O)co1 + [H] | 384.3 |
| C-H | [CH2]c1nc(C=O)co1 + [H] | 381.9 |

Cc1nc(CO)co1:

| bond | radicals formed | enthalpy of homolysis (kJ/mol) |
| --- | --- | --- |
| C-H | Cc1nc(CO)[c]o1 + [H] | 508.5 |
| C-C | [CH3] + OCc1co[c]n1 | 476.3 |
| C-C | Cc1n[c]co1 + [CH2]O | 449.3 |
| O-H | Cc1nc(C[O])co1 + [H] | 443.1 |
| C-H | [CH2]c1nc(CO)co1 + [H] | 379.3 |
| C-H | Cc1nc([CH]O)co1 + [H] | 347.0 |
| C-O | [CH2]c1coc(C)n1 + [OH] | 345.2 |